One bond to hydrogen stretched or pressed: calculated positions (nm) and forces (kJ/mol/nm, ±9); atoms in the order of the SMILES, hydrogens last

molecule,bond,relaxed length (nm),length (nm),"force on H, away from its neighbour (kJ/mol/nm)",energy above the relaxed shape (kJ/mol)
OCC/C=C/[C@H]1C[C@@H]1Cl,C5–H16,0.1087,0.1304,-3902,52.1

OCC/C=C/[C@H]1C[C@@H]1Cl

20
positions, forces
O -0.0356 -0.0045 -0.3157 -9 -24 -34
C -0.1080 -0.1097 -0.2550 -27 -18 -13
C -0.0398 -0.1604 -0.1284 -48 -37 -9
C -0.0348 -0.0536 -0.0237 247 -113 -146
C 0.0764 0.0108 0.0123 2967 -851 -1429
C 0.0848 0.1175 0.1146 208 -49 -75
C -0.0242 0.1400 0.2163 10 -28 1
C 0.1055 0.0790 0.2583 -15 51 -16
Cl 0.2159 0.1727 0.3571 -6 -2 -3
H -0.0168 0.0606 -0.2476 17 23 29
H -0.2103 -0.0781 -0.2318 2 5 -3
H -0.1137 -0.1893 -0.3291 9 20 19
H 0.0611 -0.1934 -0.1533 14 17 13
H -0.0953 -0.2469 -0.0912 -5 3 -2
H -0.1297 -0.0248 0.0208 46 36 13
H 0.1892 -0.0235 -0.0433 -3383 1012 1660
H 0.1391 0.2063 0.0852 -8 -6 -3
H -0.0424 0.2420 0.2466 1 3 -8
H -0.1107 0.0756 0.2154 -25 -12 10
H 0.1079 -0.0258 0.2830 5 -29 -4